Calculated positions (Å), relaxed positions (Å), forces (kJ/mol/Å, ±0.9) and work on the way back, half of force times distance (kJ/mol), distorted molecules. Atoms in the order of the SMILES, hydrogens last

O=C[C@@H](/C=C/B(O)O)CCl

atom x y z x0 y0 z0 Fx Fy Fz work
O1 0.918 1.941 2.416 0.910 1.887 2.462 40.9 -310.4 -84.3 6.3
C2 1.041 0.736 2.087 0.988 0.752 2.072 -237.5 344.7 33.2 8.8
C3 -0.125 -0.035 1.403 -0.141 0.020 1.371 193.3 198.7 -158.2 6.4
C4 0.255 -0.106 -0.142 0.175 -0.054 -0.097 -924.1 526.3 344.4 58.4
C5 -0.600 0.487 -1.033 -0.554 0.518 -1.063 388.8 -221.8 104.8 3.9
B6 -0.174 0.438 -2.445 -0.154 0.406 -2.565 -8.8 4.7 -502.1 30.0
O7 -0.865 1.069 -3.537 -0.845 1.019 -3.573 695.2 -404.4 -15.9 17.3
O8 0.888 -0.334 -2.853 0.935 -0.340 -2.898 78.5 0.8 -211.2 6.6
C9 -0.282 -1.378 1.927 -0.271 -1.392 1.923 261.9 -139.1 112.9 2.2
Cl10 -0.612 -1.344 3.710 -0.602 -1.367 3.676 -4.1 -18.6 -66.9 1.3
H11 1.968 0.239 2.248 1.926 0.173 2.183 97.2 -70.4 12.1 -0.1
H12 -1.013 0.555 1.506 -1.058 0.583 1.535 -38.8 34.5 13.8 1.6
H13 1.022 -0.609 -0.278 1.067 -0.610 -0.373 688.1 -426.4 -216.5 26.0
H14 -1.430 1.004 -0.789 -1.437 1.077 -0.764 -239.4 140.5 137.8 7.7
H15 -1.597 1.464 -3.328 -1.591 1.533 -3.270 -613.9 343.0 182.7 15.3
H16 1.119 -0.353 -3.864 1.095 -0.332 -3.844 -108.1 37.2 303.1 4.7
H17 0.696 -1.954 1.773 0.649 -1.955 1.782 -128.7 58.2 42.8 3.2
H18 -1.021 -1.881 1.390 -1.090 -1.920 1.445 -140.4 -97.3 -32.3 5.9

Sum of the work: 205.4 kJ/mol. Energy above the relaxed shape: 197.9 kJ/mol

C=C[C@@H](F)OC(=O)COC(C)=O

atom x y z x0 y0 z0 Fx Fy Fz work
C1 -3.826 1.360 2.114 -3.787 1.340 2.137 121.2 -97.5 -65.0 2.6
C2 -2.985 0.554 1.397 -3.004 0.546 1.415 -92.3 133.7 200.9 2.2
C3 -1.896 1.029 0.524 -1.959 1.049 0.479 -423.3 251.1 -350.8 23.7
F4 -1.826 2.451 0.543 -1.849 2.410 0.545 9.2 -89.9 26.3 1.8
O5 -0.747 0.531 0.846 -0.724 0.494 0.879 306.8 -183.8 333.4 12.4
C6 0.238 0.431 -0.029 0.230 0.424 -0.084 -17.5 44.6 -375.8 10.2
O7 0.020 0.745 -1.192 0.080 0.741 -1.226 124.6 -58.5 147.7 1.3
C8 1.585 -0.096 0.523 1.508 -0.094 0.533 -436.3 -262.6 -37.3 16.3
O9 2.413 -0.392 -0.517 2.487 -0.339 -0.455 324.5 530.1 192.1 32.0
C10 2.244 -1.380 -1.267 2.225 -1.417 -1.235 -352.9 -432.1 80.8 12.6
C11 3.244 -1.559 -2.276 3.254 -1.557 -2.311 -150.6 6.6 -524.1 8.4
O12 1.318 -2.133 -0.981 1.284 -2.140 -1.047 41.0 -38.2 -122.3 3.5
H13 -3.687 2.448 2.046 -3.694 2.414 2.083 -42.4 -61.0 11.4 1.4
H14 -4.536 0.879 2.811 -4.535 0.926 2.794 36.0 61.1 -55.5 1.9
H15 -2.986 -0.501 1.559 -3.091 -0.532 1.461 -18.8 -57.9 -13.5 2.5
H16 -2.212 0.819 -0.557 -2.147 0.789 -0.560 81.5 10.5 122.0 2.3
H17 1.316 -0.980 1.152 1.286 -0.988 1.111 31.2 36.8 -66.0 0.7
H18 1.846 0.625 1.193 1.912 0.674 1.189 197.2 206.7 123.1 11.3
H19 4.185 -1.711 -1.920 4.241 -1.649 -1.865 248.0 5.2 122.5 10.5
H20 3.043 -2.466 -2.950 3.029 -2.429 -2.913 -12.4 127.7 118.4 4.6
H21 3.223 -0.651 -3.001 3.249 -0.661 -2.927 25.1 -132.7 131.5 5.9

Sum of the work: 168.4 kJ/mol. Energy above the relaxed shape: 163.1 kJ/mol